# Proton affinities of CC(N)C(=O)NCBr (calculated, gas phase, 298.15 K, machine-learned potential, ±0.02 eV)

ion formed	atom	proton affinity (eV)
CC([NH3+])C(=O)NCBr	N	9.421
CC(N)C(=[OH+])NCBr	O	9.288